# Calculated heats of reaction (gas phase, 298.15 K, ±1.7 to 4 kJ/mol)

{"reaction": "OCC(=S)COC(F)(F)F + methane (C) = CC(=S)CO + COC(F)(F)F", "delta_h_kj_per_mol": 8.4, "delta_g_kj_per_mol": -6.4}
{"reaction": "OCC(=S)COC(F)(F)F = O=CC(=S)COC(F)(F)F + hydrogen ([H][H])", "delta_h_kj_per_mol": 79.6, "delta_g_kj_per_mol": 41.2}
{"reaction": "OCC(=S)COC(F)(F)F + methane (C) = CC(=S)COC(F)(F)F + methanol (CO)", "delta_h_kj_per_mol": 16.1, "delta_g_kj_per_mol": 5.9}
{"reaction": "OCC(=S)COC(F)(F)F + chlorine (ClCl) = OC(Cl)C(=S)COC(F)(F)F + hydrogen chloride (Cl)", "delta_h_kj_per_mol": -140.3, "delta_g_kj_per_mol": -136.6}
{"reaction": "OCC(=S)COC(F)(F)F + chlorine (ClCl) = OCC(=S)C(Cl)OC(F)(F)F + hydrogen chloride (Cl)", "delta_h_kj_per_mol": -115.8, "delta_g_kj_per_mol": -114.6}
{"reaction": "OCC(=S)Cl + chlorine (ClCl) = OC(Cl)C(=S)Cl + hydrogen chloride (Cl)", "delta_h_kj_per_mol": -122.8, "delta_g_kj_per_mol": -118.5}
{"reaction": "OCC(=S)Cl + methane (C) = CC(=S)Cl + methanol (CO)", "delta_h_kj_per_mol": 25.5, "delta_g_kj_per_mol": 17.5}
{"reaction": "OCC(=S)Cl + methane (C) = ethanol (CCO) + S=CCl", "delta_h_kj_per_mol": 38.6, "delta_g_kj_per_mol": 30.9}
{"reaction": "OCC(=S)Cl = O=CC(=S)Cl + hydrogen ([H][H])", "delta_h_kj_per_mol": 96.3, "delta_g_kj_per_mol": 60.6}
{"reaction": "OCC(=S)c1ccc(C(F)(F)F)cc1 + methane (C) = ethanol (CCO) + FC(F)(F)c1ccc(C=S)cc1", "delta_h_kj_per_mol": 29.9, "delta_g_kj_per_mol": 18.8}
{"reaction": "OCC(=S)c1ccc(C(F)(F)F)cc1 + chlorine (ClCl) = OCC(=S)c1ccc(C(F)(F)F)cc1Cl + hydrogen chloride (Cl)", "delta_h_kj_per_mol": -105.6, "delta_g_kj_per_mol": -104.2}
{"reaction": "OCC(=S)c1ccc(C(F)(F)F)cc1 + nitric acid (O[N+](=O)[O-]) = O=[N+]([O-])c1cc(C(F)(F)F)ccc1C(=S)CO + water (O)", "delta_h_kj_per_mol": -91.2, "delta_g_kj_per_mol": -84.9}
{"reaction": "OCC(=S)c1ccc(C(F)(F)F)cc1 + methane (C) = Cc1ccc(C(=S)CO)cc1 + fluoroform (FC(F)F)", "delta_h_kj_per_mol": 30.2, "delta_g_kj_per_mol": 18.7}
{"reaction": "OCC(=S)c1ccc(C(F)(F)F)cc1 + chlorine (ClCl) = OCC(=S)c1ccc(C(F)(F)F)c(Cl)c1 + hydrogen chloride (Cl)", "delta_h_kj_per_mol": -93.9, "delta_g_kj_per_mol": -91.2}
{"reaction": "OCC(=S)c1ccc(C(F)(F)F)cc1 = O=CC(=S)c1ccc(C(F)(F)F)cc1 + hydrogen ([H][H])", "delta_h_kj_per_mol": 90.9, "delta_g_kj_per_mol": 52.6}
{"reaction": "OCC(=S)c1ccc(C(F)(F)F)cc1 + chlorine (ClCl) = OC(Cl)C(=S)c1ccc(C(F)(F)F)cc1 + hydrogen chloride (Cl)", "delta_h_kj_per_mol": -129.8, "delta_g_kj_per_mol": -125.5}
{"reaction": "OCC(=S)c1ccc(C(F)(F)F)cc1 + nitric acid (O[N+](=O)[O-]) = O=[N+]([O-])c1cc(C(=S)CO)ccc1C(F)(F)F + water (O)", "delta_h_kj_per_mol": -86.3, "delta_g_kj_per_mol": -79.0}
{"reaction": "S=C(Br)Cc1ccccc1 + methane (C) = CC(=S)Br + toluene (Cc1ccccc1)", "delta_h_kj_per_mol": 9.4, "delta_g_kj_per_mol": -3.9}
{"reaction": "S=C(Br)Cc1ccccc1 + hydrogen chloride (Cl) = S=C(Cl)Cc1ccccc1 + hydrogen bromide (Br)", "delta_h_kj_per_mol": 5.4, "delta_g_kj_per_mol": 4.9}
{"reaction": "S=C(Br)Cc1ccccc1 + chlorine (ClCl) = S=C(Br)Cc1cccc(Cl)c1 + hydrogen chloride (Cl)", "delta_h_kj_per_mol": -122.2, "delta_g_kj_per_mol": -119.0}
{"reaction": "S=C(Br)Cc1ccccc1 + methane (C) = ethylbenzene (CCc1ccccc1) + S=CBr", "delta_h_kj_per_mol": 35.1, "delta_g_kj_per_mol": 24.4}
{"reaction": "S=C(Br)Cc1ccccc1 + chlorine (ClCl) = S=C(Br)C(Cl)c1ccccc1 + hydrogen chloride (Cl)", "delta_h_kj_per_mol": -106.2, "delta_g_kj_per_mol": -102.9}
{"reaction": "S=C(Br)Cc1ccccc1 + nitric acid (O[N+](=O)[O-]) = O=[N+]([O-])c1ccc(CC(=S)Br)cc1 + water (O)", "delta_h_kj_per_mol": -125.4, "delta_g_kj_per_mol": -118.8}
{"reaction": "S=C(Br)Cc1ccccc1 + chlorine (ClCl) = S=C(Br)Cc1ccccc1Cl + hydrogen chloride (Cl)", "delta_h_kj_per_mol": -121.2, "delta_g_kj_per_mol": -117.5}
{"reaction": "S=C(Br)Cc1ccccc1 + nitric acid (O[N+](=O)[O-]) = O=[N+]([O-])c1ccccc1CC(=S)Br + water (O)", "delta_h_kj_per_mol": -116.3, "delta_g_kj_per_mol": -108.1}
{"reaction": "S=C(CBr)c1ccc(Cl)cc1 + chlorine (ClCl) = S=C(CBr)c1ccc(Cl)cc1Cl + hydrogen chloride (Cl)", "delta_h_kj_per_mol": -106.0, "delta_g_kj_per_mol": -104.0}
{"reaction": "S=C(CBr)c1ccc(Cl)cc1 + chlorine (ClCl) = S=C(c1ccc(Cl)cc1)C(Cl)Br + hydrogen chloride (Cl)", "delta_h_kj_per_mol": -90.2, "delta_g_kj_per_mol": -87.2}
{"reaction": "S=C(CBr)c1ccc(Cl)cc1 + ammonia (N) = NCC(=S)c1ccc(Cl)cc1 + hydrogen bromide (Br)", "delta_h_kj_per_mol": 10.5, "delta_g_kj_per_mol": 12.0}
{"reaction": "S=C(CBr)c1ccc(Cl)cc1 + methane (C) = bromomethane (CBr) + CC(=S)c1ccc(Cl)cc1", "delta_h_kj_per_mol": 6.0, "delta_g_kj_per_mol": -0.5}
{"reaction": "S=C(CBr)c1ccc(Cl)cc1 + nitric acid (O[N+](=O)[O-]) = O=[N+]([O-])c1cc(Cl)ccc1C(=S)CBr + water (O)", "delta_h_kj_per_mol": -98.7, "delta_g_kj_per_mol": -91.7}
{"reaction": "S=C(CBr)c1ccc(Cl)cc1 + methane (C) = Cc1ccc(Cl)cc1 + S=CCBr", "delta_h_kj_per_mol": 36.8, "delta_g_kj_per_mol": 21.7}
{"reaction": "S=C(CBr)c1ccc(Cl)cc1 + hydrogen chloride (Cl) = S=C(CCl)c1ccc(Cl)cc1 + hydrogen bromide (Br)", "delta_h_kj_per_mol": 12.1, "delta_g_kj_per_mol": 11.5}
{"reaction": "S=C(CBr)c1ccc(Cl)cc1 + nitric acid (O[N+](=O)[O-]) = O=[N+]([O-])c1cc(C(=S)CBr)ccc1Cl + water (O)", "delta_h_kj_per_mol": -93.4, "delta_g_kj_per_mol": -86.4}
{"reaction": "S=C(CBr)c1ccccc1 + chlorine (ClCl) = S=C(CBr)c1cccc(Cl)c1 + hydrogen chloride (Cl)", "delta_h_kj_per_mol": -120.4, "delta_g_kj_per_mol": -117.6}
{"reaction": "S=C(CBr)c1ccccc1 + ammonia (N) = NCC(=S)c1ccccc1 + hydrogen bromide (Br)", "delta_h_kj_per_mol": 10.8, "delta_g_kj_per_mol": 12.5}
{"reaction": "S=C(CBr)c1ccccc1 + methane (C) = bromoethane (CCBr) + S=Cc1ccccc1", "delta_h_kj_per_mol": 12.6, "delta_g_kj_per_mol": 2.2}
{"reaction": "S=C(CBr)c1ccccc1 + chlorine (ClCl) = S=C(CBr)c1ccc(Cl)cc1 + hydrogen chloride (Cl)", "delta_h_kj_per_mol": -122.6, "delta_g_kj_per_mol": -120.5}
{"reaction": "S=C(CBr)c1ccccc1 + hydrogen chloride (Cl) = S=C(CCl)c1ccccc1 + hydrogen bromide (Br)", "delta_h_kj_per_mol": 12.0, "delta_g_kj_per_mol": 11.6}
{"reaction": "S=C(CBr)c1ccccc1 + nitric acid (O[N+](=O)[O-]) = O=[N+]([O-])c1ccc(C(=S)CBr)cc1 + water (O)", "delta_h_kj_per_mol": -121.3, "delta_g_kj_per_mol": -115.6}
{"reaction": "S=C(CBr)c1ccccc1 + nitric acid (O[N+](=O)[O-]) = O=[N+]([O-])c1ccccc1C(=S)CBr + water (O)", "delta_h_kj_per_mol": -105.6, "delta_g_kj_per_mol": -98.9}
{"reaction": "S=C(CBr)c1ccccc1 + methane (C) = toluene (Cc1ccccc1) + S=CCBr", "delta_h_kj_per_mol": 37.7, "delta_g_kj_per_mol": 22.8}
{"reaction": "S=C(CCl)c1ccc(Cl)cc1 + chlorine (ClCl) = S=C(CCl)c1ccc(Cl)c(Cl)c1 + hydrogen chloride (Cl)", "delta_h_kj_per_mol": -111.7, "delta_g_kj_per_mol": -108.7}
{"reaction": "S=C(CCl)c1ccc(Cl)cc1 + methane (C) = CC(=S)c1ccc(Cl)cc1 + chloromethane (CCl)", "delta_h_kj_per_mol": 4.1, "delta_g_kj_per_mol": -1.9}
{"reaction": "S=C(CCl)c1ccc(Cl)cc1 + chlorine (ClCl) = S=C(c1ccc(Cl)cc1)C(Cl)Cl + hydrogen chloride (Cl)", "delta_h_kj_per_mol": -94.0, "delta_g_kj_per_mol": -90.8}
{"reaction": "S=C(CCl)c1ccc(Cl)cc1 + chlorine (ClCl) = S=C(CCl)c1ccc(Cl)cc1Cl + hydrogen chloride (Cl)", "delta_h_kj_per_mol": -105.2, "delta_g_kj_per_mol": -103.7}
{"reaction": "S=C(CCl)c1ccc(Cl)cc1 + nitric acid (O[N+](=O)[O-]) = O=[N+]([O-])c1cc(C(=S)CCl)ccc1Cl + water (O)", "delta_h_kj_per_mol": -92.5, "delta_g_kj_per_mol": -86.2}
{"reaction": "S=C(CCl)c1ccc(Cl)cc1 + water (O) = OCC(=S)c1ccc(Cl)cc1 + hydrogen chloride (Cl)", "delta_h_kj_per_mol": 20.1, "delta_g_kj_per_mol": 21.8}
{"reaction": "S=C(CCl)c1ccc(Cl)cc1 + methane (C) = chloroethane (CCCl) + S=Cc1ccc(Cl)cc1", "delta_h_kj_per_mol": 9.4, "delta_g_kj_per_mol": -0.7}
{"reaction": "S=C(CCl)c1ccc(Cl)cc1 + nitric acid (O[N+](=O)[O-]) = O=[N+]([O-])c1cc(Cl)ccc1C(=S)CCl + water (O)", "delta_h_kj_per_mol": -99.7, "delta_g_kj_per_mol": -92.4}
{"reaction": "S=C(CCl)c1ccccc1 + nitric acid (O[N+](=O)[O-]) = O=[N+]([O-])c1ccccc1C(=S)CCl + water (O)", "delta_h_kj_per_mol": -106.2, "delta_g_kj_per_mol": -99.2}
{"reaction": "S=C(CCl)c1ccccc1 + nitric acid (O[N+](=O)[O-]) = O=[N+]([O-])c1cccc(C(=S)CCl)c1 + water (O)", "delta_h_kj_per_mol": -122.8, "delta_g_kj_per_mol": -116.5}
{"reaction": "S=C(CCl)c1ccccc1 + chlorine (ClCl) = S=C(c1ccccc1)C(Cl)Cl + hydrogen chloride (Cl)", "delta_h_kj_per_mol": -94.8, "delta_g_kj_per_mol": -91.6}
{"reaction": "S=C(CCl)c1ccccc1 + water (O) = OCC(=S)c1ccccc1 + hydrogen chloride (Cl)", "delta_h_kj_per_mol": 5.4, "delta_g_kj_per_mol": 8.3}
{"reaction": "S=C(CCl)c1ccccc1 + methane (C) = toluene (Cc1ccccc1) + S=CCCl", "delta_h_kj_per_mol": 37.4, "delta_g_kj_per_mol": 22.6}
{"reaction": "S=C(CCl)c1ccccc1 + methane (C) = CC(=S)c1ccccc1 + chloromethane (CCl)", "delta_h_kj_per_mol": 4.6, "delta_g_kj_per_mol": -1.3}
{"reaction": "S=C(CCl)c1ccccc1 + chlorine (ClCl) = S=C(CCl)c1ccc(Cl)cc1 + hydrogen chloride (Cl)", "delta_h_kj_per_mol": -122.5, "delta_g_kj_per_mol": -120.5}
{"reaction": "S=C(CCl)c1ccccc1 + chlorine (ClCl) = S=C(CCl)c1cccc(Cl)c1 + hydrogen chloride (Cl)", "delta_h_kj_per_mol": -120.3, "delta_g_kj_per_mol": -117.9}
{"reaction": "S=C(Cc1ccc(Cl)cc1)C1CCC1 + hydrogen ([H][H]) = CCCCC(=S)Cc1ccc(Cl)cc1", "delta_h_kj_per_mol": -136.8, "delta_g_kj_per_mol": -108.0}
{"reaction": "S=C(Cc1ccc(Cl)cc1)C1CCC1 + nitric acid (O[N+](=O)[O-]) = O=[N+]([O-])c1cc(Cl)ccc1CC(=S)C1CCC1 + water (O)", "delta_h_kj_per_mol": -111.1, "delta_g_kj_per_mol": -103.3}
{"reaction": "S=C(Cc1ccc(Cl)cc1)C1CCC1 + hydrogen ([H][H]) = CCC(C)C(=S)Cc1ccc(Cl)cc1", "delta_h_kj_per_mol": -146.5, "delta_g_kj_per_mol": -114.8}
{"reaction": "S=C(Cc1ccc(Cl)cc1)C1CCC1 + chlorine (ClCl) = S=C(Cc1ccc(Cl)cc1Cl)C1CCC1 + hydrogen chloride (Cl)", "delta_h_kj_per_mol": -121.9, "delta_g_kj_per_mol": -118.4}
{"reaction": "S=C(Cc1ccc(Cl)cc1)C1CCC1 + methane (C) = methylcyclobutane (CC1CCC1) + S=CCc1ccc(Cl)cc1", "delta_h_kj_per_mol": 41.0, "delta_g_kj_per_mol": 29.1}
{"reaction": "S=C(Cc1ccc(Cl)cc1)C1CCC1 + chlorine (ClCl) = S=C(Cc1ccc(Cl)cc1)C1CC(Cl)C1 + hydrogen chloride (Cl)", "delta_h_kj_per_mol": -130.1, "delta_g_kj_per_mol": -126.5}
{"reaction": "S=C(Cc1ccc(Cl)cc1)C1CCC1 + methane (C) = CC(=S)C1CCC1 + Cc1ccc(Cl)cc1", "delta_h_kj_per_mol": 18.0, "delta_g_kj_per_mol": 3.2}
{"reaction": "S=C(Cc1ccc(Cl)cc1)C1CCC1 + chlorine (ClCl) = S=C(Cc1ccc(Cl)c(Cl)c1)C1CCC1 + hydrogen chloride (Cl)", "delta_h_kj_per_mol": -114.1, "delta_g_kj_per_mol": -110.5}
{"reaction": "S=C(Cc1cccs1)Oc1ccccc1 + chlorine (ClCl) = S=C(Oc1ccccc1)C(Cl)c1cccs1 + hydrogen chloride (Cl)", "delta_h_kj_per_mol": -108.5, "delta_g_kj_per_mol": -105.8}
{"reaction": "S=C(Cc1cccs1)Oc1ccccc1 + nitric acid (O[N+](=O)[O-]) = O=[N+]([O-])c1ccccc1OC(=S)Cc1cccs1 + water (O)", "delta_h_kj_per_mol": -106.6, "delta_g_kj_per_mol": -98.8}
{"reaction": "S=C(Cc1cccs1)Oc1ccccc1 + nitric acid (O[N+](=O)[O-]) = O=[N+]([O-])c1ccc(CC(=S)Oc2ccccc2)s1 + water (O)", "delta_h_kj_per_mol": -111.2, "delta_g_kj_per_mol": -104.5}
{"reaction": "S=C(Cc1cccs1)Oc1ccccc1 + methane (C) = 2-ethylthiophene (CCc1cccs1) + S=COc1ccccc1", "delta_h_kj_per_mol": 34.3, "delta_g_kj_per_mol": 21.6}
{"reaction": "S=C(Cc1cccs1)Oc1ccccc1 + chlorine (ClCl) = S=C(Cc1cccs1)Oc1cccc(Cl)c1 + hydrogen chloride (Cl)", "delta_h_kj_per_mol": -120.5, "delta_g_kj_per_mol": -117.1}
{"reaction": "S=C(Cc1cccs1)Oc1ccccc1 + methane (C) = CC(=S)Oc1ccccc1 + 2-methylthiophene (Cc1cccs1)", "delta_h_kj_per_mol": 7.4, "delta_g_kj_per_mol": -8.0}
{"reaction": "S=C(Cc1cccs1)Oc1ccccc1 + chlorine (ClCl) = S=C(Cc1sccc1Cl)Oc1ccccc1 + hydrogen chloride (Cl)", "delta_h_kj_per_mol": -118.1, "delta_g_kj_per_mol": -114.9}
{"reaction": "S=C(Cc1cccs1)c1ccco1 + methane (C) = CC(=S)c1ccco1 + 2-methylthiophene (Cc1cccs1)", "delta_h_kj_per_mol": 7.3, "delta_g_kj_per_mol": -6.2}
{"reaction": "S=C(Cc1cccs1)c1ccco1 + nitric acid (O[N+](=O)[O-]) = O=[N+]([O-])c1ccsc1CC(=S)c1ccco1 + water (O)", "delta_h_kj_per_mol": -123.2, "delta_g_kj_per_mol": -115.5}
{"reaction": "S=C(Cc1cccs1)c1ccco1 + methane (C) = 2-ethylthiophene (CCc1cccs1) + S=Cc1ccco1", "delta_h_kj_per_mol": 28.2, "delta_g_kj_per_mol": 16.4}
{"reaction": "S=C(Cc1cccs1)c1ccco1 + nitric acid (O[N+](=O)[O-]) = O=[N+]([O-])c1ccc(CC(=S)c2ccco2)s1 + water (O)", "delta_h_kj_per_mol": -113.6, "delta_g_kj_per_mol": -106.5}
{"reaction": "S=C(Cc1cccs1)c1ccco1 + chlorine (ClCl) = S=C(c1ccco1)C(Cl)c1cccs1 + hydrogen chloride (Cl)", "delta_h_kj_per_mol": -104.7, "delta_g_kj_per_mol": -101.6}
{"reaction": "S=C(Cc1cccs1)c1ccco1 + chlorine (ClCl) = S=C(Cc1sccc1Cl)c1ccco1 + hydrogen chloride (Cl)", "delta_h_kj_per_mol": -120.5, "delta_g_kj_per_mol": -117.2}
{"reaction": "S=C(Cc1cccs1)c1ccco1 + chlorine (ClCl) = S=C(Cc1cccs1)c1ccc(Cl)o1 + hydrogen chloride (Cl)", "delta_h_kj_per_mol": -111.7, "delta_g_kj_per_mol": -108.8}
{"reaction": "S=C(Cc1ccncc1)c1ccncc1 + methane (C) = Cc1ccncc1 + S=CCc1ccncc1", "delta_h_kj_per_mol": 30.0, "delta_g_kj_per_mol": 13.5}
{"reaction": "S=C(Cc1ccncc1)c1ccncc1 + chlorine (ClCl) = S=C(Cc1ccncc1Cl)c1ccncc1 + hydrogen chloride (Cl)", "delta_h_kj_per_mol": -123.1, "delta_g_kj_per_mol": -119.6}
{"reaction": "S=C(Cc1ccncc1)c1ccncc1 + chlorine (ClCl) = S=C(Cc1ccnc(Cl)c1)c1ccncc1 + hydrogen chloride (Cl)", "delta_h_kj_per_mol": -129.0, "delta_g_kj_per_mol": -125.9}
{"reaction": "S=C(Cc1ccncc1)c1ccncc1 + chlorine (ClCl) = S=C(c1ccncc1)C(Cl)c1ccncc1 + hydrogen chloride (Cl)", "delta_h_kj_per_mol": -103.1, "delta_g_kj_per_mol": -101.3}
{"reaction": "S=C(Cc1ccncc1)c1ccncc1 + methane (C) = CCc1ccncc1 + S=Cc1ccncc1", "delta_h_kj_per_mol": 21.3, "delta_g_kj_per_mol": 7.5}
{"reaction": "S=C(Cc1ccncc1)c1ccncc1 + nitric acid (O[N+](=O)[O-]) = O=[N+]([O-])c1cc(CC(=S)c2ccncc2)ccn1 + water (O)", "delta_h_kj_per_mol": -118.8, "delta_g_kj_per_mol": -111.9}
{"reaction": "S=C(Cc1ccncc1)c1ccncc1 + nitric acid (O[N+](=O)[O-]) = O=[N+]([O-])c1cnccc1C(=S)Cc1ccncc1 + water (O)", "delta_h_kj_per_mol": -104.6, "delta_g_kj_per_mol": -98.4}